# Calculated bond dissociation enthalpies (isolated molecules, 298.15 K, from a machine-learned potential, ±2 kJ/mol)

## CSc1cc(CO)no1

bond: radicals formed | bond dissociation enthalpy (kJ/mol)
C-S: [CH3] (methyl radical) + OCc1cc([S])on1 | 277
C-S: C[S] + OCc1c[c]on1 | 386
C-C: CSc1c[c]no1 + [CH2]O | 437
C-O: [CH2]c1cc(SC)on1 + [OH] (hydroxyl radical) | 353
C-H: [CH2]Sc1cc(CO)no1 + [H] (hydrogen atom) | 400
C-H: CSc1[c]c(CO)no1 + [H] (hydrogen atom) | 510
C-H: CSc1cc([CH]O)no1 + [H] (hydrogen atom) | 348
O-H: CSc1cc(C[O])no1 + [H] (hydrogen atom) | 444

## O=C1CCC(F)CC1F

C-F: O=C1CC[CH]CC1F + [F] (fluorine atom) | 479
C-F: O=C1[CH]CC(F)CC1 + [F] (fluorine atom) | 430
C-H: O=C1[CH]CC(F)CC1F + [H] (hydrogen atom) | 389
C-H: O=C1C[CH]C(F)CC1F + [H] (hydrogen atom) | 419
C-H: O=C1CC[C](F)CC1F + [H] (hydrogen atom) | 417
C-H: O=C1CCC(F)[CH]C1F + [H] (hydrogen atom) | 423
C-H: O=C1CCC(F)C[C]1F + [H] (hydrogen atom) | 371

## CCC=CC(=O)N=[N+]=[N-]

C-C: [CH3] (methyl radical) + [CH2]C=CC(=O)N=[N+]=[N-] | 306
C-C: [CH2]C (ethyl radical) + [CH]=CC(=O)N=[N+]=[N-] | 430
C-C: [CH]=CCC + [N-]=[N+]=N[C]=O | 435
C-N: CCC=C[C]=O + [N]=[N+]=[N-] | 327
C-H: [CH2]CC=CC(=O)N=[N+]=[N-] + [H] (hydrogen atom) | 427
C-H: C[CH]C=CC(=O)N=[N+]=[N-] + [H] (hydrogen atom) | 341
C-H: CC[C]=CC(=O)N=[N+]=[N-] + [H] (hydrogen atom) | 455
C-H: CCC=[C]C(=O)N=[N+]=[N-] + [H] (hydrogen atom) | 473